**Bond dissociation enthalpies (calculated, isolated molecules, 298.15 K, some bonds left out, from a machine-learned potential, ±2 kJ/mol)**

**CC(C)C1CCCCC1[N+](=O)[O-]**

{"bond": "C-N", "radicals_formed": "CC(C)C1[CH]CCCC1 + O=[N+][O-]", "bond_dissociation_enthalpy_kj_per_mol": 267}
{"bond": "C-C", "radicals_formed": "isopropyl radical (C[CH]C) + O=[N+]([O-])C1[CH]CCCC1", "bond_dissociation_enthalpy_kj_per_mol": 363}
{"bond": "C-C", "radicals_formed": "methyl radical ([CH3]) + C[CH]C1CCCCC1[N+](=O)[O-]", "bond_dissociation_enthalpy_kj_per_mol": 365}
{"bond": "C-H", "radicals_formed": "CC(C)C1CCCC[C]1[N+](=O)[O-] + hydrogen atom ([H])", "bond_dissociation_enthalpy_kj_per_mol": 397}
{"bond": "C-H", "radicals_formed": "C[C](C)C1CCCCC1[N+](=O)[O-] + hydrogen atom ([H])", "bond_dissociation_enthalpy_kj_per_mol": 400}
{"bond": "C-H", "radicals_formed": "CC(C)[C]1CCCCC1[N+](=O)[O-] + hydrogen atom ([H])", "bond_dissociation_enthalpy_kj_per_mol": 407}
{"bond": "C-H", "radicals_formed": "CC(C)C1[CH]CCCC1[N+](=O)[O-] + hydrogen atom ([H])", "bond_dissociation_enthalpy_kj_per_mol": 413}
{"bond": "C-H", "radicals_formed": "CC(C)C1CC[CH]CC1[N+](=O)[O-] + hydrogen atom ([H])", "bond_dissociation_enthalpy_kj_per_mol": 415}
{"bond": "C-H", "radicals_formed": "CC(C)C1C[CH]CCC1[N+](=O)[O-] + hydrogen atom ([H])", "bond_dissociation_enthalpy_kj_per_mol": 416}
{"bond": "C-H", "radicals_formed": "CC(C)C1CCC[CH]C1[N+](=O)[O-] + hydrogen atom ([H])", "bond_dissociation_enthalpy_kj_per_mol": 420}
{"bond": "C-H", "radicals_formed": "[CH2]C(C)C1CCCCC1[N+](=O)[O-] + hydrogen atom ([H])", "bond_dissociation_enthalpy_kj_per_mol": 424}

**CC(C)C1CCCCC1c1ccccc1**

{"bond": "C-C", "radicals_formed": "isopropyl radical (C[CH]C) + [CH]1CCCCC1c1ccccc1", "bond_dissociation_enthalpy_kj_per_mol": 358}
{"bond": "C-C", "radicals_formed": "methyl radical ([CH3]) + C[CH]C1CCCCC1c1ccccc1", "bond_dissociation_enthalpy_kj_per_mol": 363}
{"bond": "C-H", "radicals_formed": "CC(C)C1CCCC[C]1c1ccccc1 + hydrogen atom ([H])", "bond_dissociation_enthalpy_kj_per_mol": 383}
{"bond": "C-H", "radicals_formed": "C[C](C)C1CCCCC1c1ccccc1 + hydrogen atom ([H])", "bond_dissociation_enthalpy_kj_per_mol": 399}
{"bond": "C-H", "radicals_formed": "CC(C)[C]1CCCCC1c1ccccc1 + hydrogen atom ([H])", "bond_dissociation_enthalpy_kj_per_mol": 407}
{"bond": "C-H", "radicals_formed": "CC(C)C1[CH]CCCC1c1ccccc1 + hydrogen atom ([H])", "bond_dissociation_enthalpy_kj_per_mol": 412}
{"bond": "C-H", "radicals_formed": "CC(C)C1CC[CH]CC1c1ccccc1 + hydrogen atom ([H])", "bond_dissociation_enthalpy_kj_per_mol": 414}
{"bond": "C-H", "radicals_formed": "CC(C)C1CCC[CH]C1c1ccccc1 + hydrogen atom ([H])", "bond_dissociation_enthalpy_kj_per_mol": 414}
{"bond": "C-H", "radicals_formed": "CC(C)C1C[CH]CCC1c1ccccc1 + hydrogen atom ([H])", "bond_dissociation_enthalpy_kj_per_mol": 415}
{"bond": "C-H", "radicals_formed": "[CH2]C(C)C1CCCCC1c1ccccc1 + hydrogen atom ([H])", "bond_dissociation_enthalpy_kj_per_mol": 423}
{"bond": "C-C", "radicals_formed": "CC(C)C1[CH]CCCC1 + phenyl radical ([c]1ccccc1)", "bond_dissociation_enthalpy_kj_per_mol": 426}
{"bond": "C-H", "radicals_formed": "CC(C)C1CCCCC1c1[c]cccc1 + hydrogen atom ([H])", "bond_dissociation_enthalpy_kj_per_mol": 468}
{"bond": "C-H", "radicals_formed": "CC(C)C1CCCCC1c1c[c]ccc1 + hydrogen atom ([H])", "bond_dissociation_enthalpy_kj_per_mol": 470}
{"bond": "C-H", "radicals_formed": "CC(C)C1CCCCC1c1cc[c]cc1 + hydrogen atom ([H])", "bond_dissociation_enthalpy_kj_per_mol": 472}

**CC1CCCCC1Br**

{"bond": "C-Br", "radicals_formed": "CC1[CH]CCCC1 + bromine atom ([Br])", "bond_dissociation_enthalpy_kj_per_mol": 303}
{"bond": "C-C", "radicals_formed": "methyl radical ([CH3]) + BrC1[CH]CCCC1", "bond_dissociation_enthalpy_kj_per_mol": 361}
{"bond": "C-H", "radicals_formed": "CC1CCC[CH]C1Br + hydrogen atom ([H])", "bond_dissociation_enthalpy_kj_per_mol": 404}
{"bond": "C-H", "radicals_formed": "CC1CCCC[C]1Br + hydrogen atom ([H])", "bond_dissociation_enthalpy_kj_per_mol": 411}
{"bond": "C-H", "radicals_formed": "CC1[CH]CCCC1Br + hydrogen atom ([H])", "bond_dissociation_enthalpy_kj_per_mol": 415}
{"bond": "C-H", "radicals_formed": "CC1C[CH]CCC1Br + hydrogen atom ([H])", "bond_dissociation_enthalpy_kj_per_mol": 415}
{"bond": "C-H", "radicals_formed": "CC1CC[CH]CC1Br + hydrogen atom ([H])", "bond_dissociation_enthalpy_kj_per_mol": 415}
{"bond": "C-H", "radicals_formed": "[CH2]C1CCCCC1Br + hydrogen atom ([H])", "bond_dissociation_enthalpy_kj_per_mol": 428}

**CC1CCCCC1C#N**

{"bond": "C-H", "radicals_formed": "CC1CCCC[C]1C#N + hydrogen atom ([H])", "bond_dissociation_enthalpy_kj_per_mol": 380}
{"bond": "C-C", "radicals_formed": "methyl radical ([CH3]) + N#CC1[CH]CCCC1", "bond_dissociation_enthalpy_kj_per_mol": 380}
{"bond": "C-H", "radicals_formed": "C[C]1CCCCC1C#N + hydrogen atom ([H])", "bond_dissociation_enthalpy_kj_per_mol": 411}
{"bond": "C-H", "radicals_formed": "CC1C[CH]CCC1C#N + hydrogen atom ([H])", "bond_dissociation_enthalpy_kj_per_mol": 415}
{"bond": "C-H", "radicals_formed": "CC1CC[CH]CC1C#N + hydrogen atom ([H])", "bond_dissociation_enthalpy_kj_per_mol": 415}
{"bond": "C-H", "radicals_formed": "CC1[CH]CCCC1C#N + hydrogen atom ([H])", "bond_dissociation_enthalpy_kj_per_mol": 416}
{"bond": "C-H", "radicals_formed": "CC1CCC[CH]C1C#N + hydrogen atom ([H])", "bond_dissociation_enthalpy_kj_per_mol": 419}
{"bond": "C-H", "radicals_formed": "[CH2]C1CCCCC1C#N + hydrogen atom ([H])", "bond_dissociation_enthalpy_kj_per_mol": 427}
{"bond": "C-C", "radicals_formed": "CC1[CH]CCCC1 + [C]#N", "bond_dissociation_enthalpy_kj_per_mol": 507}

**CC1CCCCC1C(=O)O**

{"bond": "C-C", "radicals_formed": "methyl radical ([CH3]) + O=C(O)C1[CH]CCCC1", "bond_dissociation_enthalpy_kj_per_mol": 376}
{"bond": "C-C", "radicals_formed": "CC1[CH]CCCC1 + O=[C]O", "bond_dissociation_enthalpy_kj_per_mol": 386}
{"bond": "C-H", "radicals_formed": "CC1CCCC[C]1C(=O)O + hydrogen atom ([H])", "bond_dissociation_enthalpy_kj_per_mol": 386}
{"bond": "C-H", "radicals_formed": "C[C]1CCCCC1C(=O)O + hydrogen atom ([H])", "bond_dissociation_enthalpy_kj_per_mol": 410}
{"bond": "C-H", "radicals_formed": "CC1CC[CH]CC1C(=O)O + hydrogen atom ([H])", "bond_dissociation_enthalpy_kj_per_mol": 415}
{"bond": "C-H", "radicals_formed": "CC1[CH]CCCC1C(=O)O + hydrogen atom ([H])", "bond_dissociation_enthalpy_kj_per_mol": 415}
{"bond": "C-H", "radicals_formed": "CC1C[CH]CCC1C(=O)O + hydrogen atom ([H])", "bond_dissociation_enthalpy_kj_per_mol": 415}
{"bond": "C-H", "radicals_formed": "CC1CCC[CH]C1C(=O)O + hydrogen atom ([H])", "bond_dissociation_enthalpy_kj_per_mol": 419}
{"bond": "C-H", "radicals_formed": "[CH2]C1CCCCC1C(=O)O + hydrogen atom ([H])", "bond_dissociation_enthalpy_kj_per_mol": 426}
{"bond": "C-O", "radicals_formed": "CC1CCCCC1[C]=O + hydroxyl radical ([OH])", "bond_dissociation_enthalpy_kj_per_mol": 456}
{"bond": "O-H", "radicals_formed": "CC1CCCCC1C([O])=O + hydrogen atom ([H])", "bond_dissociation_enthalpy_kj_per_mol": 456}

**CC1CCCCC1C(F)(F)F**

{"bond": "C-C", "radicals_formed": "methyl radical ([CH3]) + FC(F)(F)C1[CH]CCCC1", "bond_dissociation_enthalpy_kj_per_mol": 368}
{"bond": "C-H", "radicals_formed": "C[C]1CCCCC1C(F)(F)F + hydrogen atom ([H])", "bond_dissociation_enthalpy_kj_per_mol": 407}
{"bond": "C-H", "radicals_formed": "CC1CCCC[C]1C(F)(F)F + hydrogen atom ([H])", "bond_dissociation_enthalpy_kj_per_mol": 415}
{"bond": "C-H", "radicals_formed": "CC1CC[CH]CC1C(F)(F)F + hydrogen atom ([H])", "bond_dissociation_enthalpy_kj_per_mol": 415}
{"bond": "C-H", "radicals_formed": "CC1C[CH]CCC1C(F)(F)F + hydrogen atom ([H])", "bond_dissociation_enthalpy_kj_per_mol": 415}
{"bond": "C-C", "radicals_formed": "CC1[CH]CCCC1 + F[C](F)F", "bond_dissociation_enthalpy_kj_per_mol": 415}
{"bond": "C-H", "radicals_formed": "CC1[CH]CCCC1C(F)(F)F + hydrogen atom ([H])", "bond_dissociation_enthalpy_kj_per_mol": 416}
{"bond": "C-H", "radicals_formed": "CC1CCC[CH]C1C(F)(F)F + hydrogen atom ([H])", "bond_dissociation_enthalpy_kj_per_mol": 417}
{"bond": "C-H", "radicals_formed": "[CH2]C1CCCCC1C(F)(F)F + hydrogen atom ([H])", "bond_dissociation_enthalpy_kj_per_mol": 427}
{"bond": "C-F", "radicals_formed": "CC1CCCCC1[C](F)F + fluorine atom ([F])", "bond_dissociation_enthalpy_kj_per_mol": 528}

**CC1CCCCC1CN**

{"bond": "C-C", "radicals_formed": "CC1[CH]CCCC1 + [CH2]N", "bond_dissociation_enthalpy_kj_per_mol": 336}
{"bond": "C-N", "radicals_formed": "[CH2]C1CCCCC1C + amino radical ([NH2])", "bond_dissociation_enthalpy_kj_per_mol": 355}
{"bond": "C-C", "radicals_formed": "methyl radical ([CH3]) + NCC1[CH]CCCC1", "bond_dissociation_enthalpy_kj_per_mol": 368}
{"bond": "C-H", "radicals_formed": "CC1CCCCC1[CH]N + hydrogen atom ([H])", "bond_dissociation_enthalpy_kj_per_mol": 384}
{"bond": "C-H", "radicals_formed": "C[C]1CCCCC1CN + hydrogen atom ([H])", "bond_dissociation_enthalpy_kj_per_mol": 407}
{"bond": "C-H", "radicals_formed": "CC1CCCC[C]1CN + hydrogen atom ([H])", "bond_dissociation_enthalpy_kj_per_mol": 408}
{"bond": "C-H", "radicals_formed": "CC1CC[CH]CC1CN + hydrogen atom ([H])", "bond_dissociation_enthalpy_kj_per_mol": 413}
{"bond": "N-H", "radicals_formed": "CC1CCCCC1C[NH] + hydrogen atom ([H])", "bond_dissociation_enthalpy_kj_per_mol": 414}
{"bond": "C-H", "radicals_formed": "CC1C[CH]CCC1CN + hydrogen atom ([H])", "bond_dissociation_enthalpy_kj_per_mol": 414}
{"bond": "C-H", "radicals_formed": "CC1CCC[CH]C1CN + hydrogen atom ([H])", "bond_dissociation_enthalpy_kj_per_mol": 414}
{"bond": "C-H", "radicals_formed": "CC1[CH]CCCC1CN + hydrogen atom ([H])", "bond_dissociation_enthalpy_kj_per_mol": 415}
{"bond": "C-H", "radicals_formed": "[CH2]C1CCCCC1CN + hydrogen atom ([H])", "bond_dissociation_enthalpy_kj_per_mol": 425}

**CC1CCCCC1CO**

{"bond": "C-C", "radicals_formed": "CC1[CH]CCCC1 + [CH2]O", "bond_dissociation_enthalpy_kj_per_mol": 356}
{"bond": "C-C", "radicals_formed": "methyl radical ([CH3]) + OCC1[CH]CCCC1", "bond_dissociation_enthalpy_kj_per_mol": 370}
{"bond": "C-O", "radicals_formed": "[CH2]C1CCCCC1C + hydroxyl radical ([OH])", "bond_dissociation_enthalpy_kj_per_mol": 392}
{"bond": "C-H", "radicals_formed": "CC1CCCCC1[CH]O + hydrogen atom ([H])", "bond_dissociation_enthalpy_kj_per_mol": 397}
{"bond": "C-H", "radicals_formed": "C[C]1CCCCC1CO + hydrogen atom ([H])", "bond_dissociation_enthalpy_kj_per_mol": 406}
{"bond": "C-H", "radicals_formed": "CC1CCCC[C]1CO + hydrogen atom ([H])", "bond_dissociation_enthalpy_kj_per_mol": 411}
{"bond": "C-H", "radicals_formed": "CC1CC[CH]CC1CO + hydrogen atom ([H])", "bond_dissociation_enthalpy_kj_per_mol": 414}
{"bond": "C-H", "radicals_formed": "CC1C[CH]CCC1CO + hydrogen atom ([H])", "bond_dissociation_enthalpy_kj_per_mol": 414}
{"bond": "C-H", "radicals_formed": "CC1[CH]CCCC1CO + hydrogen atom ([H])", "bond_dissociation_enthalpy_kj_per_mol": 415}
{"bond": "C-H", "radicals_formed": "CC1CCC[CH]C1CO + hydrogen atom ([H])", "bond_dissociation_enthalpy_kj_per_mol": 415}
{"bond": "C-H", "radicals_formed": "[CH2]C1CCCCC1CO + hydrogen atom ([H])", "bond_dissociation_enthalpy_kj_per_mol": 422}
{"bond": "O-H", "radicals_formed": "CC1CCCCC1C[O] + hydrogen atom ([H])", "bond_dissociation_enthalpy_kj_per_mol": 436}